Conformers (calculated, gas phase, atoms numbered as in the SMILES, hydrogens last, machine-learned potential, ±0.4 kJ/mol)

**COC[P@](C)c1cc([C@H](O)CN)cc(SC)n1**

| conformer | shape | relative energy (kJ/mol) |
| --- | --- | --- |
| 1 | C1-O2-C3-P4 78°; O2-C3-P4-C5 33°; C3-P4-C6-C7 129°; C7-C8-C9-O10 13°; C8-C9-O10-H28 -88°; hydrogen bond O10-H···N12 2.14 Å | 0.00 |
| 2 | C1-O2-C3-P4 76°; O2-C3-P4-C5 33°; C3-P4-C6-C7 -64°; C7-C8-C9-O10 22°; C8-C9-O10-H28 -158°; hydrogen bond O10-H···N12 2.13 Å | 0.58 |
| 3 | C1-O2-C3-P4 179°; O2-C3-P4-C5 -72°; C3-P4-C6-C7 -127°; C7-C8-C9-O10 -167°; C8-C9-O10-H28 -159°; hydrogen bond O10-H···N12 2.14 Å | 0.97 |
| 4 | C1-O2-C3-P4 76°; O2-C3-P4-C5 33°; C3-P4-C6-C7 -64°; C7-C8-C9-O10 15°; C8-C9-O10-H28 -89°; hydrogen bond O10-H···N12 2.12 Å | 1.04 |
| 5 | C1-O2-C3-P4 -179°; O2-C3-P4-C5 -72°; C3-P4-C6-C7 -96°; C7-C8-C9-O10 33°; C8-C9-O10-H28 -158°; hydrogen bond O10-H···N12 2.13 Å | 3.66 |

**CC(C)c1cccc2ccc(C(F)(F)F)cc12**

| conformer | shape | relative energy (kJ/mol) |
| --- | --- | --- |
| 1 | C1-C2-C4-C5 -101°; C10-C11-C12-F13 -180° | 0.00 |
| 2 | C1-C2-C4-C5 115°; C10-C11-C12-F13 59° | 7.82 |

**C=C[C@H]([SiH3])OC(C)=N**

| conformer | shape | relative energy (kJ/mol) |
| --- | --- | --- |
| 1 | C1-C2-C3-Si4 119°; C2-C3-O5-C6 98°; C3-O5-C6-C7 -177° | 0.00 |
| 2 | C1-C2-C3-Si4 113°; C2-C3-O5-C6 -151°; C3-O5-C6-C7 180° | 4.52 |
| 3 | C1-C2-C3-Si4 -102°; C2-C3-O5-C6 -159°; C3-O5-C6-C7 -179° | 5.39 |
| 4 | C1-C2-C3-Si4 107°; C2-C3-O5-C6 -78°; C3-O5-C6-C7 -177° | 11.36 |

**OB(O)[P@H]CCF**

| conformer | shape | relative energy (kJ/mol) |
| --- | --- | --- |
| 1 | H8-O1-B2-O3 1°; O1-B2-O3-H9 -180°; O1-B2-P4-C5 -35°; B2-P4-C5-C6 -58°; P4-C5-C6-F7 -179° | 0.00 |
| 2 | H8-O1-B2-O3 179°; O1-B2-O3-H9 179°; O1-B2-P4-C5 145°; B2-P4-C5-C6 -57°; P4-C5-C6-F7 -180° | 11.22 |
| 3 | H8-O1-B2-O3 1°; O1-B2-O3-H9 -1°; O1-B2-P4-C5 -35°; B2-P4-C5-C6 -59°; P4-C5-C6-F7 -179° | 12.44 |
| 4 | H8-O1-B2-O3 -177°; O1-B2-O3-H9 -178°; O1-B2-P4-C5 -24°; B2-P4-C5-C6 -171°; P4-C5-C6-F7 -177° | 14.51 |
| 5 | H8-O1-B2-O3 0°; O1-B2-O3-H9 0°; O1-B2-P4-C5 151°; B2-P4-C5-C6 88°; P4-C5-C6-F7 177° | 17.56 |

**Cc1noc(N[C@H]([C@H]2CCCCN2)[N+](=O)[O-])n1**

| conformer | shape | relative energy (kJ/mol) |
| --- | --- | --- |
| 1 | O4-C5-N6-C7 -165°; C5-N6-C7-C8 -160°; N6-C7-C8-C9 68°; N6-C7-N14-O15 44°; C7 on C8 axial | 0.00 |
| 2 | O4-C5-N6-C7 24°; C5-N6-C7-C8 -157°; N6-C7-C8-C9 68°; N6-C7-N14-O15 47°; C7 on C8 axial | 4.27 |
| 3 | O4-C5-N6-C7 -170°; C5-N6-C7-C8 -178°; N6-C7-C8-C9 -177°; N6-C7-N14-O15 36°; hydrogen bond N13-H···O15 2.29 Å | 6.53 |
| 4 | O4-C5-N6-C7 -166°; C5-N6-C7-C8 -167°; N6-C7-C8-C9 -164°; N6-C7-N14-O15 -151°; C7 on C8 axial | 8.49 |
| 5 | O4-C5-N6-C7 149°; C5-N6-C7-C8 50°; N6-C7-C8-C9 -88°; N6-C7-N14-O15 23°; C7 on C8 equatorial | 17.38 |

**Cc1noc(N[C@H]([C@@H]2CCCCN2)[N+](=O)[O-])n1**

| conformer | shape | relative energy (kJ/mol) |
| --- | --- | --- |
| 1 | O4-C5-N6-C7 15°; C5-N6-C7-C8 -175°; N6-C7-C8-C9 71°; N6-C7-N14-O15 -162°; C7 on C8 equatorial | 0.00 |
| 2 | O4-C5-N6-C7 -167°; C5-N6-C7-C8 -165°; N6-C7-C8-C9 -173°; N6-C7-N14-O15 -145°; C7 on C8 equatorial | 8.62 |
| 3 | O4-C5-N6-C7 23°; C5-N6-C7-C8 -162°; N6-C7-C8-C9 -172°; N6-C7-N14-O15 41°; C7 on C8 equatorial | 13.10 |
| 4 | O4-C5-N6-C7 173°; C5-N6-C7-C8 -173°; N6-C7-C8-C9 171°; N6-C7-N14-O15 37°; C7 on C8 equatorial | 13.36 |
| 5 | O4-C5-N6-C7 -165°; C5-N6-C7-C8 -123°; N6-C7-C8-C9 70°; N6-C7-N14-O15 -173°; C7 on C8 equatorial | 13.39 |